**Calculated bond dissociation enthalpy by substituent (gas phase, 298.15 K, ±2 kJ/mol)**

| substituent | molecule | product | bond dissociation enthalpy (kJ/mol) |
| --- | --- | --- | --- |
| cyclopropyl | O=C(NCO)c1cccc(C2CC2)c1 | O=[C]c1cccc(C2CC2)c1 + [NH]CO | 404 |
| H | O=C(NCO)c1ccccc1 | O=[C]c1ccccc1 + [NH]CO | 408 |
| methyl | Cc1cccc(C(=O)NCO)c1 | Cc1cccc([C]=O)c1 + [NH]CO | 408 |
| ethyl | CCc1cccc(C(=O)NCO)c1 | CCc1cccc([C]=O)c1 + [NH]CO | 408 |
| tert-butyl | CC(C)(C)c1cccc(C(=O)NCO)c1 | CC(C)(C)c1cccc([C]=O)c1 + [NH]CO | 408 |
| vinyl | C=Cc1cccc(C(=O)NCO)c1 | C=Cc1cccc([C]=O)c1 + [NH]CO | 409 |
| hydroxymethyl | O=C(NCO)c1cccc(CO)c1 | O=[C]c1cccc(CO)c1 + [NH]CO | 409 |
| amino | Nc1cccc(C(=O)NCO)c1 | Nc1cccc([C]=O)c1 + [NH]CO | 409 |
| methoxy | COc1cccc(C(=O)NCO)c1 | COc1cccc([C]=O)c1 + [NH]CO | 409 |
| mercapto | O=C(NCO)c1cccc(S)c1 | O=[C]c1cccc(S)c1 + [NH]CO | 409 |
| fluoro | O=C(NCO)c1cccc(F)c1 | O=[C]c1cccc(F)c1 + [NH]CO | 410 |
| bromo | O=C(NCO)c1cccc(Br)c1 | O=[C]c1cccc(Br)c1 + [NH]CO | 410 |
| ethynyl | C#Cc1cccc(C(=O)NCO)c1 | C#Cc1cccc([C]=O)c1 + [NH]CO | 410 |
| hydroxy | O=C(NCO)c1cccc(O)c1 | O=[C]c1cccc(O)c1 + [NH]CO | 410 |
| carbamoyl | NC(=O)c1cccc(C(=O)NCO)c1 | NC(=O)c1cccc([C]=O)c1 + [NH]CO | 411 |
| methoxycarbonyl | COC(=O)c1cccc(C(=O)NCO)c1 | COC(=O)c1cccc([C]=O)c1 + [NH]CO | 411 |
| acetamido | CC(=O)Nc1cccc(C(=O)NCO)c1 | CC(=O)Nc1cccc([C]=O)c1 + [NH]CO | 411 |
| formyl | O=Cc1cccc(C(=O)NCO)c1 | O=[C]c1cccc(C=O)c1 + [NH]CO | 411 |
| carboxy | O=C(O)c1cccc(C(=O)NCO)c1 | O=[C]c1cccc(C(=O)O)c1 + [NH]CO | 411 |
| cyano | N#Cc1cccc(C(=O)NCO)c1 | N#Cc1cccc([C]=O)c1 + [NH]CO | 412 |

| substituent | molecule | product | bond dissociation enthalpy (kJ/mol) |
| --- | --- | --- | --- |
| cyclopropyl | CS(=O)(=O)CC(=O)Nc1cccc(C2CC2)c1 | CS(=O)(=O)CC(=O)Nc1c[c]cc(C2CC2)c1 + [H] | 471 |
| dimethylamino | CN(C)c1cccc(NC(=O)CS(C)(=O)=O)c1 | CN(C)c1c[c]cc(NC(=O)CS(C)(=O)=O)c1 + [H] | 471 |
| hydroxymethyl | CS(=O)(=O)CC(=O)Nc1cccc(CO)c1 | CS(=O)(=O)CC(=O)Nc1c[c]cc(CO)c1 + [H] | 472 |
| isopropyl | CC(C)c1cccc(NC(=O)CS(C)(=O)=O)c1 | CC(C)c1c[c]cc(NC(=O)CS(C)(=O)=O)c1 + [H] | 472 |
| ethyl | CCc1cccc(NC(=O)CS(C)(=O)=O)c1 | CCc1c[c]cc(NC(=O)CS(C)(=O)=O)c1 + [H] | 472 |
| amino | CS(=O)(=O)CC(=O)Nc1cccc(N)c1 | CS(=O)(=O)CC(=O)Nc1c[c]cc(N)c1 + [H] | 472 |
| bromo | CS(=O)(=O)CC(=O)Nc1cccc(Br)c1 | CS(=O)(=O)CC(=O)Nc1c[c]cc(Br)c1 + [H] | 472 |
| acetamido | CC(=O)Nc1cccc(NC(=O)CS(C)(=O)=O)c1 | CC(=O)Nc1c[c]cc(NC(=O)CS(C)(=O)=O)c1 + [H] | 473 |
| methoxy | COc1cccc(NC(=O)CS(C)(=O)=O)c1 | COc1c[c]cc(NC(=O)CS(C)(=O)=O)c1 + [H] | 473 |
| ethynyl | C#Cc1cccc(NC(=O)CS(C)(=O)=O)c1 | C#Cc1c[c]cc(NC(=O)CS(C)(=O)=O)c1 + [H] | 473 |
| methoxycarbonyl | COC(=O)c1cccc(NC(=O)CS(C)(=O)=O)c1 | COC(=O)c1c[c]cc(NC(=O)CS(C)(=O)=O)c1 + [H] | 473 |
| acetyl | CC(=O)c1cccc(NC(=O)CS(C)(=O)=O)c1 | CC(=O)c1c[c]cc(NC(=O)CS(C)(=O)=O)c1 + [H] | 473 |
| vinyl | C=Cc1cccc(NC(=O)CS(C)(=O)=O)c1 | C=Cc1c[c]cc(NC(=O)CS(C)(=O)=O)c1 + [H] | 473 |
| mercapto | CS(=O)(=O)CC(=O)Nc1cccc(S)c1 | CS(=O)(=O)CC(=O)Nc1c[c]cc(S)c1 + [H] | 473 |
| formyl | CS(=O)(=O)CC(=O)Nc1cccc(C=O)c1 | CS(=O)(=O)CC(=O)Nc1c[c]cc(C=O)c1 + [H] | 473 |
| methylsulfonyl | CS(=O)(=O)CC(=O)Nc1cccc(S(C)(=O)=O)c1 | CS(=O)(=O)CC(=O)Nc1c[c]cc(S(C)(=O)=O)c1 + [H] | 474 |
| chloro | CS(=O)(=O)CC(=O)Nc1cccc(Cl)c1 | CS(=O)(=O)CC(=O)Nc1c[c]cc(Cl)c1 + [H] | 474 |
| trifluoromethyl | CS(=O)(=O)CC(=O)Nc1cccc(C(F)(F)F)c1 | CS(=O)(=O)CC(=O)Nc1c[c]cc(C(F)(F)F)c1 + [H] | 474 |
| nitro | CS(=O)(=O)CC(=O)Nc1cccc([N+](=O)[O-])c1 | CS(=O)(=O)CC(=O)Nc1c[c]cc([N+](=O)[O-])c1 + [H] | 475 |
| cyano | CS(=O)(=O)CC(=O)Nc1cccc(C#N)c1 | CS(=O)(=O)CC(=O)Nc1c[c]cc(C#N)c1 + [H] | 475 |

| substituent | molecule | product | bond dissociation enthalpy (kJ/mol) |
| --- | --- | --- | --- |
| mercapto | CC(CS)C(=O)O | C[CH]C(=O)O + [CH2]S | 317 |
| dimethylphosphino | CC(CP(C)C)C(=O)O | C[CH]C(=O)O + [CH2]P(C)C | 318 |
| acetamido | CC(=O)NCC(C)C(=O)O | [CH2]NC(C)=O + C[CH]C(=O)O | 327 |
| carboxy | CC(CC(=O)O)C(=O)O | C[CH]C(=O)O + [CH2]C(=O)O | 331 |
| methoxycarbonyl | COC(=O)CC(C)C(=O)O | [CH2]C(=O)OC + C[CH]C(=O)O | 332 |
| cyclopropyl | CC(CC1CC1)C(=O)O | C[CH]C(=O)O + [CH2]C1CC1 | 332 |
| chloro | CC(CCl)C(=O)O | C[CH]C(=O)O + [CH2]Cl | 336 |
| ethyl | CCCC(C)C(=O)O | [CH2]CC + C[CH]C(=O)O | 342 |
| H | CC(C)C(=O)O | [CH3] + C[CH]C(=O)O | 344 |
| 2-oxopropyl | CC(=O)CCC(C)C(=O)O | [CH2]CC(C)=O + C[CH]C(=O)O | 346 |
| fluoro | CC(CF)C(=O)O | C[CH]C(=O)O + [CH2]F | 350 |